Tautomers, computed (gas phase, 298.15 K, ±0.7 kcal/mol):

{"tautomer_a": "COC(=O)c1c[nH]c2cc(OC(C)=O)ccc12", "tautomer_b": "COC(=O)C1C=Nc2cc(OC(C)=O)ccc21", "delta_h_a_to_b_kcal_per_mol": 16.3, "delta_g_a_to_b_kcal_per_mol": 16.2, "b_at_equilibrium": "<1"}
{"tautomer_a": "COC(=O)c1c[nH]c2cc(OC(C)=O)ccc12", "tautomer_b": "COC(O)=C1C=Nc2cc(OC(C)=O)ccc21", "delta_h_a_to_b_kcal_per_mol": 30.0, "delta_g_a_to_b_kcal_per_mol": 29.5, "b_at_equilibrium": "<1"}
{"tautomer_a": "COC(=O)c1c[nH]c2cc(OC(C)=O)ccc12", "tautomer_b": "C=C(O)Oc1ccc2c(C(=O)OC)c[nH]c2c1", "delta_h_a_to_b_kcal_per_mol": 24.2, "delta_g_a_to_b_kcal_per_mol": 24.7, "b_at_equilibrium": "<1"}
{"tautomer_a": "COC(=O)c1c[nH]c2cc(OC(C)=O)ccc12", "tautomer_b": "C=C(O)Oc1ccc2c(c1)N=CC2=C(O)OC", "delta_h_a_to_b_kcal_per_mol": 54.2, "delta_g_a_to_b_kcal_per_mol": 54.3, "b_at_equilibrium": "<1"}
{"tautomer_a": "COC(=O)c1c[nH]c2cc(S)ccc12", "tautomer_b": "COC(O)=C1C=NC2=C1C=CC(=S)C2", "delta_h_a_to_b_kcal_per_mol": 52.1, "delta_g_a_to_b_kcal_per_mol": 52.2, "b_at_equilibrium": "<1"}
{"tautomer_a": "COC(=O)c1c[nH]c2cc(S)ccc12", "tautomer_b": "COC(=O)C1C=NC2=CC(=S)C=CC21", "delta_h_a_to_b_kcal_per_mol": 38.8, "delta_g_a_to_b_kcal_per_mol": 39.5, "b_at_equilibrium": "<1"}
{"tautomer_a": "COC(=O)c1c[nH]c2cc(S)ccc12", "tautomer_b": "COC(=O)C1=CN=C2CC(=S)C=CC12", "delta_h_a_to_b_kcal_per_mol": 40.3, "delta_g_a_to_b_kcal_per_mol": 40.8, "b_at_equilibrium": "<1"}
{"tautomer_a": "COC(=O)c1c[nH]c2cc(S)ccc12", "tautomer_b": "COC(=O)C1C=Nc2cc(S)ccc21", "delta_h_a_to_b_kcal_per_mol": 16.2, "delta_g_a_to_b_kcal_per_mol": 16.2, "b_at_equilibrium": "<1"}
{"tautomer_a": "COC(=O)c1c[nH]c2cc(SC)ccc12", "tautomer_b": "COC(=O)C1C=Nc2cc(SC)ccc21", "delta_h_a_to_b_kcal_per_mol": 15.7, "delta_g_a_to_b_kcal_per_mol": 15.6, "b_at_equilibrium": "<1"}
{"tautomer_a": "COC(=O)c1c[nH]c2cc(SC)ccc12", "tautomer_b": "COC(O)=C1C=Nc2cc(SC)ccc21", "delta_h_a_to_b_kcal_per_mol": 29.6, "delta_g_a_to_b_kcal_per_mol": 29.2, "b_at_equilibrium": "<1"}
{"tautomer_a": "COC(=O)c1c[nH]c2cc([N+](=O)[O-])ccc12", "tautomer_b": "COC(O)=C1C=Nc2cc([N+](=O)[O-])ccc21", "delta_h_a_to_b_kcal_per_mol": 29.9, "delta_g_a_to_b_kcal_per_mol": 29.7, "b_at_equilibrium": "<1"}
{"tautomer_a": "COC(=O)c1c[nH]c2cc([N+](=O)[O-])ccc12", "tautomer_b": "COC(=O)C1C=Nc2cc([N+](=O)[O-])ccc21", "delta_h_a_to_b_kcal_per_mol": 17.6, "delta_g_a_to_b_kcal_per_mol": 17.5, "b_at_equilibrium": "<1"}
{"tautomer_a": "COC(=O)c1ccc2c(Br)c[nH]c2c1", "tautomer_b": "COC(=O)C1C=CC2=C(Br)C=NC2=C1", "delta_h_a_to_b_kcal_per_mol": 34.7, "delta_g_a_to_b_kcal_per_mol": 34.5, "b_at_equilibrium": "<1"}
{"tautomer_a": "COC(=O)c1ccc2c(Br)c[nH]c2c1", "tautomer_b": "COC(O)=c1ccc2c(c1)N=CC=2Br", "delta_h_a_to_b_kcal_per_mol": 41.7, "delta_g_a_to_b_kcal_per_mol": 41.6, "b_at_equilibrium": "<1"}
{"tautomer_a": "COC(=O)c1ccc2c(C(=O)OC)c[nH]c2c1", "tautomer_b": "COC(=O)C1=c2ccc(=C(O)OC)cc2N=C1", "delta_h_a_to_b_kcal_per_mol": 42.6, "delta_g_a_to_b_kcal_per_mol": 42.4, "b_at_equilibrium": "<1"}
{"tautomer_a": "COC(=O)c1ccc2c(C(=O)OC)c[nH]c2c1", "tautomer_b": "COC(=O)c1ccc2c(c1)N=CC2=C(O)OC", "delta_h_a_to_b_kcal_per_mol": 30.5, "delta_g_a_to_b_kcal_per_mol": 30.3, "b_at_equilibrium": "<1"}
{"tautomer_a": "COC(=O)c1ccc2c(C(=O)OC)c[nH]c2c1", "tautomer_b": "COC(=O)C1=C2C=CC(C(=O)OC)C=C2N=C1", "delta_h_a_to_b_kcal_per_mol": 37.4, "delta_g_a_to_b_kcal_per_mol": 37.0, "b_at_equilibrium": "<1"}
{"tautomer_a": "COC(=O)c1ccc2c(C(=O)OC)c[nH]c2c1", "tautomer_b": "COC(=O)c1ccc2c(c1)N=CC2C(=O)OC", "delta_h_a_to_b_kcal_per_mol": 17.2, "delta_g_a_to_b_kcal_per_mol": 17.1, "b_at_equilibrium": "<1"}
{"tautomer_a": "COC(=O)c1ccc2c(C(C)(C)C)c[nH]c2c1", "tautomer_b": "COC(=O)c1ccc2c(c1)N=CC2C(C)(C)C", "delta_h_a_to_b_kcal_per_mol": 11.2, "delta_g_a_to_b_kcal_per_mol": 11.3, "b_at_equilibrium": "<1"}
{"tautomer_a": "COC(=O)c1ccc2c(C(C)(C)C)c[nH]c2c1", "tautomer_b": "COC(=O)C1C=CC2=C(C(C)(C)C)C=NC2=C1", "delta_h_a_to_b_kcal_per_mol": 36.5, "delta_g_a_to_b_kcal_per_mol": 36.3, "b_at_equilibrium": "<1"}
{"tautomer_a": "COC(=O)c1ccc2c(C(C)(C)C)c[nH]c2c1", "tautomer_b": "COC(O)=c1ccc2c(c1)N=CC=2C(C)(C)C", "delta_h_a_to_b_kcal_per_mol": 44.6, "delta_g_a_to_b_kcal_per_mol": 44.3, "b_at_equilibrium": "<1"}
{"tautomer_a": "COC(=O)c1ccc2c(C(C)C)c[nH]c2c1", "tautomer_b": "COC(=O)c1ccc2c(c1)N=CC2C(C)C", "delta_h_a_to_b_kcal_per_mol": 10.6, "delta_g_a_to_b_kcal_per_mol": 10.8, "b_at_equilibrium": "<1"}
{"tautomer_a": "COC(=O)c1ccc2c(C(C)C)c[nH]c2c1", "tautomer_b": "COC(O)=c1ccc2c(c1)N=CC=2C(C)C", "delta_h_a_to_b_kcal_per_mol": 43.8, "delta_g_a_to_b_kcal_per_mol": 43.4, "b_at_equilibrium": "<1"}
{"tautomer_a": "COC(=O)c1ccc2c(C(C)C)c[nH]c2c1", "tautomer_b": "COC(=O)C1C=CC2=C(C(C)C)C=NC2=C1", "delta_h_a_to_b_kcal_per_mol": 35.2, "delta_g_a_to_b_kcal_per_mol": 34.9, "b_at_equilibrium": "<1"}